Distorted molecules: calculated positions (Å) and forces (eV/Å, ±0.009); atoms in the order of the SMILES, hydrogens last

C=C/C=C/C=C/C=C/CO

Energy above the relaxed shape: 1.516 eV

{"atoms": ["C", "C", "C", "C", "C", "C", "C", "C", "C", "O", "H", "H", "H", "H", "H", "H", "H", "H", "H", "H", "H", "H"],
 "positions": [[4.03, 2.943, -2.171], [2.681, 2.797, -1.75], [2.249, 1.534, -1.029], [1.053, 1.332, -0.697], [0.537, 0.113, -0.055], [-0.713, -0.023, 0.371], [-1.111, -1.295, 0.968], [-2.459, -1.436, 1.49], [-2.947, -2.74, 1.949], [-4.114, -3.239, 1.264], [4.677, 2.127, -2.141], [4.326, 3.883, -2.633], [2.004, 3.535, -1.779], [2.99, 0.65, -1.079], [0.346, 2.153, -0.742], [1.253, -0.703, -0.037], [-1.452, 0.785, 0.365], [-0.543, -2.142, 0.977], [-3.22, -0.697, 1.298], [-3.272, -2.658, 3.027], [-2.12, -3.44, 2.062], [-3.925, -3.295, 0.294]],
 "forces": [[-4.766, 1.299, 0.506], [5.758, -3.954, 0.739], [6.78, 0.505, -3.789], [-5.79, -1.044, 2.727], [1.296, 1.139, -1.416], [-0.447, -1.266, 1.027], [-6.462, 2.586, 1.224], [3.718, -0.01, -2.528], [-0.861, -0.427, 2.203], [0.983, 0.132, -1.031], [1.026, -1.038, 0.188], [0.111, -0.345, 0.08], [-2.227, 2.756, -0.3], [-1.009, 1.573, 0.416], [-0.138, 0.057, -0.134], [-0.22, -0.148, 0.264], [0.388, -0.264, -0.119], [1.862, -1.827, 0.06], [0.139, 0.48, 0.241], [-0.109, 0.072, -1.032], [0.023, -0.419, -0.71], [-0.052, 0.146, 1.381]]}

CC(C)(C)CC(N)(N)C#N

Energy above the relaxed shape: 4.164 eV

{"atoms": ["C", "C", "C", "C", "C", "C", "N", "N", "C", "N", "H", "H", "H", "H", "H", "H", "H", "H", "H", "H", "H", "H", "H", "H", "H"],
 "positions": [[2.128, 0.174, 0.248], [0.408, 0.516, 0.792], [0.636, 0.968, 2.182], [0.075, 1.877, -0.002], [-0.323, -0.607, 0.434], [-0.982, -0.983, -0.792], [-1.622, -2.281, -0.797], [0.109, -0.986, -1.914], [-1.936, -0.114, -1.352], [-2.753, 0.663, -1.78], [2.371, -0.561, 0.827], [2.111, 0.17, -0.812], [2.675, 1.14, 0.533], [1.339, 1.738, 2.358], [1.105, 0.033, 2.685], [-0.42, 1.166, 2.572], [-0.948, 2.136, 0.25], [0.059, 1.722, -1.185], [0.749, 2.703, 0.111], [0.15, -1.648, 0.826], [-1.257, -0.475, 1.015], [-2.298, -2.085, -0.028], [-2.168, -2.467, -1.635], [0.707, -1.743, -1.517], [-0.22, -1.175, -2.752]],
 "forces": [[-3.813, 7.505, -1.003], [7.782, 6.18, -4.191], [-2.06, -4.018, 1.979], [-0.984, -2.458, -2.916], [-3.097, -5.31, 4.05], [2.988, -0.694, -6.637], [-0.607, -0.224, 2.811], [2.154, 0.399, 7.379], [-4.765, 5.846, -1.821], [3.086, -3.241, 1.546], [1.858, -4.708, 2.732], [0.122, -0.913, -0.77], [-0.598, -1.458, -0.171], [0.257, 0.999, -0.391], [-1.044, 1.431, 0.04], [1.57, 0.02, 0.338], [-0.156, 0.498, 0.112], [0.003, 0.003, 2.456], [0.431, 0.119, 0.796], [-0.885, 2.316, -0.626], [-0.037, -0.565, 0.954], [0.017, -1.32, -0.654], [0.22, 0.455, 0.092], [-0.319, 0.679, -1.273], [-2.123, -1.539, -4.831]]}

COc1ccc(/C=C/C=C\C=C\S)cc1

Energy above the relaxed shape: 0.637 eV

{"atoms": ["C", "O", "C", "C", "C", "C", "C", "C", "C", "C", "C", "C", "S", "C", "C", "H", "H", "H", "H", "H", "H", "H", "H", "H", "H", "H", "H", "H", "H"],
 "positions": [[-2.802, 5.052, -0.742], [-1.658, 4.474, -0.213], [-1.462, 3.119, -0.314], [-0.242, 2.639, 0.178], [0.027, 1.277, 0.12], [-0.902, 0.367, -0.472], [-0.62, -1.055, -0.561], [0.373, -1.738, -0.065], [0.537, -3.145, -0.208], [1.571, -3.882, 0.242], [2.673, -3.432, 1.003], [3.664, -4.244, 1.468], [5.111, -3.847, 2.35], [-2.05, 0.914, -1.037], [-2.313, 2.303, -0.908], [-2.838, 6.099, -0.501], [-2.881, 4.88, -1.813], [-3.724, 4.56, -0.229], [0.394, 3.317, 0.625], [0.928, 0.942, 0.521], [-1.393, -1.595, -1.087], [1.191, -1.151, 0.478], [-0.256, -3.6, -0.756], [1.52, -4.965, 0.101], [2.779, -2.36, 1.237], [3.608, -5.326, 1.285], [4.846, -2.523, 2.398], [-2.76, 0.259, -1.504], [-3.267, 2.636, -1.398]],
 "forces": [[-2.398, -1.692, 0.816], [1.297, -0.013, 0.586], [1.44, 2.453, 0.694], [-1.24, -1.937, -0.513], [-1.76, 0.994, -0.662], [0.877, 0.879, 0.089], [-2.396, 0.988, -0.979], [3.468, 0.778, 1.865], [0.161, 0.103, -0.047], [-0.744, -1.165, -0.05], [1.818, 0.856, 1.074], [-0.703, -0.647, -0.519], [-0.344, 0.628, -0.035], [0.542, 0.562, 0.905], [-3.454, -2.647, -2.557], [0.378, 0.302, 0.041], [-0.025, 0.127, -0.161], [1.201, 0.851, -0.96], [1.391, 1.2, 0.819], [1.271, -0.6, 0.539], [-0.178, -0.291, -0.181], [-1.179, -0.986, -0.697], [-0.358, -0.612, -0.27], [0.04, 0.292, -0.158], [-0.165, -0.508, -0.216], [-0.04, 0.472, -0.011], [0.232, -0.265, 0.084], [-0.261, -0.05, -0.228], [1.128, -0.071, 0.734]]}